# Computed conformers of C[C@H]1CS[C@](CO)(OC(=O)[C@H]2C[C@@H](Cl)C[C@H]2N(O)/C=N\O)S1 (isolated molecules, atoms numbered as in the SMILES, hydrogens last, ±0.4 kJ/mol)

{"conformer": "1", "shape": "S4-C5-C6-O7 70°; C5-C6-O7-H31 57°; S4-C5-O8-C9 63°; C5-O8-C9-O10 -1°; O8-C9-C11-C12 -175°; hydrogen bond O18-H···O21 1.84 Å", "energy_above_the_lowest_kj_per_mol": 0.00}
{"conformer": "2", "shape": "S4-C5-C6-O7 62°; C5-C6-O7-H31 65°; S4-C5-O8-C9 -172°; C5-O8-C9-O10 0°; O8-C9-C11-C12 60°; hydrogen bond O18-H···O10 1.78 Å", "energy_above_the_lowest_kj_per_mol": 0.70}
{"conformer": "3", "shape": "S4-C5-C6-O7 -57°; C5-C6-O7-H31 -75°; S4-C5-O8-C9 -60°; C5-O8-C9-O10 1°; O8-C9-C11-C12 -46°", "energy_above_the_lowest_kj_per_mol": 0.87}
{"conformer": "4", "shape": "S4-C5-C6-O7 59°; C5-C6-O7-H31 -58°; S4-C5-O8-C9 49°; C5-O8-C9-O10 10°; O8-C9-C11-C12 -23°", "energy_above_the_lowest_kj_per_mol": 1.11}
{"conformer": "5", "shape": "S4-C5-C6-O7 176°; C5-C6-O7-H31 -74°; S4-C5-O8-C9 -64°; C5-O8-C9-O10 -5°; O8-C9-C11-C12 152°; hydrogen bond O18-H···O21 1.97 Å", "energy_above_the_lowest_kj_per_mol": 6.83}